# Isomers (calculated, isolated molecules, 298.15 K, from a machine-learned potential, ±0.9 kJ/mol)

## C7H16N2O2S

isomer: relative enthalpy (kJ/mol)
CS(=O)(=O)[C@@H]1CCC[C@H](CN)N1: 0.0
CS(=O)(=O)[C@@H]1CCC[C@@H](CN)N1: 10.4

## C8H14S

C=C[C@H]1CC[C@H](S)CC1: 0.0
C=C[C@@H]1CCC[C@H](S)C1: 0.1
C=C[C@@H]1CCCC[C@H]1S: 0.2
C=CC[C@@H]1CC[C@H](S)C1: 27.4
C=C[C@@H]1CC[C@H](SC)C1: 33.4
C=C[C@@H]1CCC[C@H]1SC: 34.6
S[C@@H]1CCC[C@H]1C1CC1: 49.0
S[C@@H]1CC[C@@H](C2CC2)C1: 53.2
C=CCC[C@@H](C=C)SC: 91.9
CC(C)/C=C/[C@@H]1C[C@@H]1S: 100.4
CC[C@@H]1C[C@H]1/C=C\SC: 105.4
CS[C@@H]1C[C@H]1C1CCC1: 135.1

## C9H16O2

COC(=O)/C=C/CC(C)(C)C: 0.0
COC(=O)/C=C\CC(C)(C)C: 6.9